## Geometry, calculated (gas phase, Å, at the energy minimum)

30
C11H13N3O2S
C 0.2968 -3.1383 -1.7899
H 0.8675 -2.5286 0.1835
C -0.5276 -0.4725 -2.1206
C 0.4365 -2.2177 -0.7599
N -0.9039 0.8570 -2.3293
H -1.2796 1.3119 -1.5133
C -0.6675 -1.4032 -3.1528
S -2.8569 1.4339 2.2184
H -0.8704 0.7329 4.9353
C -1.2784 0.8879 1.7940
C -0.2560 -2.7181 -2.9938
H 0.5920 -0.5064 1.1086
H 1.4550 0.9154 2.6474
H -1.1052 -1.0829 -4.0899
H 2.3072 0.4949 -0.3539
O 2.2314 1.2733 2.1980
C 1.4181 1.0716 -0.0921
N -2.5251 1.3185 3.8409
H 0.8921 2.6024 1.3405
C 0.3266 0.0625 0.2202
H 0.6091 -4.1628 -1.6531
H 2.5541 2.6649 0.7707
O -0.9271 0.7751 0.5283
H -1.5079 0.9772 -3.1257
H -0.3765 -3.4154 -3.8107
C 1.7577 1.9872 1.0739
C 0.0472 -0.8881 -0.9075
H 1.1335 1.6575 -0.9673
C -1.2988 0.8843 3.9564
N -0.5436 0.6257 2.8435
SMILES: Nc1ccccc1[C@@H](CCO)Oc1ncns1

29
C14H11N3O
C 2.5871 -2.9628 0.0313
C 2.1468 -1.6812 -0.2631
C -0.9507 4.1188 -1.0236
C -0.6086 0.4226 -0.3129
H -2.7272 5.1207 -1.6362
C -1.1302 1.7343 -0.6470
H -0.6604 -1.4632 1.6869
H 1.5413 3.6758 -0.5156
H 0.9306 -6.0532 2.7895
C 0.9694 -1.1490 0.2988
N 0.1430 -4.1264 2.3926
O 2.0126 -4.9340 1.4237
C -0.3400 2.9075 -0.6585
H 3.4841 -3.3735 -0.4061
C 0.2138 -1.8828 1.2105
H -4.1246 3.0619 -1.6032
C 0.6597 -3.1643 1.5182
C -2.2896 4.1716 -1.3595
H -3.0774 0.9122 -0.9703
H 2.7040 -1.0594 -0.9489
H 1.4068 1.9745 -0.2036
C 1.8099 -3.6725 0.9299
C 0.9685 -5.1059 2.2810
H -0.3520 5.0206 -1.0331
N 0.6259 0.1707 -0.0618
N 0.9728 2.8822 -0.2883
C -3.0780 3.0181 -1.3423
C -2.4890 1.8213 -0.9865
H -1.3485 -0.3845 -0.3020
SMILES: Nc1ccccc1/C=N/c1ccc2ocnc2c1

49
C19H27NOS
C -2.0701 0.1173 0.5858
C -0.6017 -0.2762 0.3515
H -3.5124 0.6603 2.0363
H -0.5676 -1.1263 -0.3341
H -2.2843 1.0304 0.0179
C 1.4208 -0.6887 -4.6935
O 2.2082 -0.2465 0.6495
C 3.0042 -1.3713 -2.4748
C -3.2403 -1.9674 2.5048
C 2.0460 -1.9301 -4.6305
C 0.5699 2.3611 1.8433
C 2.5754 0.8791 -1.4170
C 2.3896 -0.1090 -2.5429
C -0.2210 1.5411 2.8664
C 1.7285 0.4268 -0.2438
H -0.1360 -0.6380 1.2627
H -3.1325 -2.8353 3.1539
H -2.5796 -0.5524 3.9672
C 0.1485 2.2219 0.3833
H -2.0100 2.5149 2.1372
H 1.6307 2.1238 1.9469
H 2.2592 1.8685 -1.7474
H -1.2933 -1.2020 2.9639
H -4.0531 -0.6058 0.0888
H 3.5502 -1.3247 -0.5100
H 3.6188 0.9171 -1.1031
S -2.8717 -2.5461 0.8347
C 1.6024 0.2074 -3.6484
H -0.8834 2.5554 0.2667
H -0.0193 0.9493 -1.3065
N 3.8332 -1.6968 -1.4061
H 0.1194 0.5075 2.8563
H 0.7470 2.9190 -0.2097
C -1.7477 1.6123 2.6969
H 4.0541 -2.6767 -1.3496
H 3.3090 -3.2344 -3.4904
C -2.4445 0.4044 2.0538
H 1.1370 1.1846 -3.6912
H 1.9232 -2.6423 -5.4342
C 2.8277 -2.2656 -3.5358
H -4.2840 -1.6471 2.5431
C -2.3213 -0.8363 2.9427
H 0.0429 1.9232 3.8535
H 0.8112 -0.4207 -5.5438
H 0.4647 3.4186 2.1005
H -2.7950 -1.1242 -1.0361
C 0.2673 0.8268 -0.2568
H -2.2038 1.7361 3.6818
C -3.0166 -0.9431 0.0160
SMILES: Nc1ccccc1CC(=O)[C@@H]1CCCC[C@@H]2CCSC[C@@H]2C1

49
C19H27NOS
C 1.5688 -0.9032 -0.9481
S 1.9561 1.5554 3.7450
H 1.1243 -0.2530 -2.9371
H 2.8464 0.7861 0.7069
H -6.1719 -0.8418 -1.1451
C -5.1487 -1.1907 -1.1451
H 3.8799 2.9815 3.4958
C 3.4295 2.2010 2.8849
C 0.4475 0.0385 1.1952
H -5.4875 -2.5938 0.4405
C 2.3124 1.7368 0.6388
C -4.2244 -0.6481 -2.0319
H 2.0741 3.2928 -0.8016
C -4.7651 -2.1790 -0.2512
H -0.5073 -0.0264 1.7235
H 0.4132 1.6392 -1.5439
H 0.6708 3.1891 2.5485
C 0.2671 -0.6749 -0.1430
C -2.5159 -2.1188 -1.1270
H -3.7557 -3.8537 1.3720
H 2.5677 3.6737 1.5611
C 0.6923 2.1008 2.5749
N -3.0832 -3.6773 0.6448
C 1.4605 1.5353 -1.8348
C -3.4486 -2.6502 -0.2190
C -1.0936 -2.6233 -1.1297
H -2.1915 -0.7218 -2.7092
O -0.3452 -2.6175 1.1335
H 4.1381 1.3759 2.8115
C 1.7689 0.0686 -2.1138
H 1.1597 -0.5244 1.8021
H -0.2539 1.7716 3.0042
H 3.3870 2.1942 -1.1600
C 2.3501 2.2328 -0.8124
H -0.4357 -0.1156 -0.7695
H 2.4091 -0.8714 -0.2573
H 0.1754 2.0631 0.5279
H 1.5763 -1.9154 -1.3613
H -0.6055 -2.3169 -2.0546
H -1.0718 -3.7109 -1.0528
C 3.1068 2.7260 1.4944
C -0.3702 -2.0327 0.0682
H 2.7956 -0.0242 -2.4772
C 0.8716 1.5117 1.1712
H -4.5171 0.1212 -2.7312
H 4.0512 2.9479 0.9910
H -2.1425 -3.6156 1.0102
H 1.5533 2.0786 -2.7778
C -2.9185 -1.1209 -2.0119
SMILES: Nc1ccccc1CC(=O)[C@@H]1CCCC[C@H]2CCSC[C@@H]2C1